## Heats of reaction, computed (gas phase, 298.15 K, machine-learned potential, ±0.9 kcal/mol)

reaction	type	reaction enthalpy (kcal/mol)	ΔG (kcal/mol)
CN(C)CC=Cc1cccc(S(C)(=O)=O)c1 + O (water) → CN(C)CCC(O)c1cccc(S(C)(=O)=O)c1	addition of water to the C=C bond	-11.4	1.0